## Tautomeric equilibria (calculated, gas phase, 298.15 K, ±0.2 to 0.8 kcal/mol)

tautomer A	tautomer B	ΔH (A to B) (kcal/mol)	ΔG (A to B) (kcal/mol)	B at equilibrium (%)
C=C(O)c1cc[nH]c1	CC(=O)c1cc[nH]c1	-13.1	-13.4	>99
CC(=O)C1C=CN=C1	CC(=O)c1cc[nH]c1	-21.8	-21.6	>99
CC(O)=C1C=CN=C1	CC(=O)c1cc[nH]c1	-20.8	-21.0	>99
C=C(O)C1C=CN=C1	CC(=O)c1cc[nH]c1	-33.6	-33.9	>99
CCC1CCCC(=C(O)OC)N1	CCC1CCCC(C(=O)OC)N1	-25.5	-24.8	>99
[N-]=[N+]=NCC(O)=NCc1ccccc1	[N-]=[N+]=NCC(=O)NCc1ccccc1	-16.0	-16.4	>99
[N-]=[N+]=NC=C(O)NCc1ccccc1	[N-]=[N+]=NCC(=O)NCc1ccccc1	-21.1	-21.4	>99
CC(O)=CO[N+](=O)[O-]	CC(=O)CO[N+](=O)[O-]	-7.8	-7.8	>99
C=C(O)CO[N+](=O)[O-]	CC(=O)CO[N+](=O)[O-]	-11.2	-11.6	>99
O=P(O)(O)OCC(O)=[N+]([O-])O	O=[N+]([O-])C(O)COP(=O)(O)O	-13.8	-13.4	>99
CS(=O)(=O)C(=N)C(O)NCC(F)(F)F	CS(=O)(=O)C(N)C(=O)NCC(F)(F)F	-25.9	-26.2	>99
CS(=O)(=O)C(N)=C(O)NCC(F)(F)F	CS(=O)(=O)C(N)C(=O)NCC(F)(F)F	-15.2	-15.7	>99
CS(=O)(=O)C(N)C(O)=NCC(F)(F)F	CS(=O)(=O)C(N)C(=O)NCC(F)(F)F	-10.9	-11.2	>99
[O-][N+](O)=CP	O=[N+]([O-])CP	-10.8	-10.8	>99
COc1cccc(C(O)=NCC(=O)O)c1	COc1cccc(C(=O)NCC(=O)O)c1	-13.5	-14.4	>99
COc1cccc(C(O)=NC=C(O)O)c1	COc1cccc(C(=O)NCC(=O)O)c1	-31.7	-31.9	>99
COc1cccc(C(=O)NC=C(O)O)c1	COc1cccc(C(=O)NCC(=O)O)c1	-19.7	-20.7	>99
CSC(N=C(O)c1ccccc1)[N+](=O)[O-]	CSC(NC(=O)c1ccccc1)[N+](=O)[O-]	-10.8	-11.2	>99
CSC(N=C(O)c1ccccc1)=[N+]([O-])O	CSC(NC(=O)c1ccccc1)[N+](=O)[O-]	-13.5	-14.2	>99
CSC(NC(=O)c1ccccc1)=[N+]([O-])O	CSC(NC(=O)c1ccccc1)[N+](=O)[O-]	-13.1	-13.7	>99
NCCN=C(O)c1cccc(-c2ccccc2)c1	NCCNC(=O)c1cccc(-c2ccccc2)c1	-10.5	-11.3	>99
CCP(C)N=c1nn[nH]s1	CCP(C)Nc1nnns1	-19.4	-18.9	>99
CCP(C)N=c1[nH]nns1	CCP(C)Nc1nnns1	-7.5	-7.3	>99
N#CN1CC(Cl)C=C1O	N#CN1CC(Cl)CC1=O	-20.5	-20.4	>99